Conformers (calculated, isolated molecules, atoms numbered as in the SMILES, hydrogens last, ±0.1 kcal/mol):

**NC(=O)COc1nnnn1C(=O)O**

conformer	shape	relative energy (kcal/mol)
1	H14-N1-C2-O3 0°; N1-C2-C4-O5 0°; C2-C4-O5-C6 -179°; C4-O5-C6-N7 0°; N9-N10-C11-O12 180°; hydrogen bond O13-H···N9 2.05 Å	0.00
2	H14-N1-C2-O3 -178°; N1-C2-C4-O5 -1°; C2-C4-O5-C6 180°; C4-O5-C6-N7 0°; N9-N10-C11-O12 -179°	1.55
3	H14-N1-C2-O3 -169°; N1-C2-C4-O5 63°; C2-C4-O5-C6 -89°; C4-O5-C6-N7 7°; N9-N10-C11-O12 -179°; hydrogen bond N1-H···N7 2.13 Å; hydrogen bond O13-H···N9 2.03 Å	2.44
4	H14-N1-C2-O3 163°; N1-C2-C4-O5 169°; C2-C4-O5-C6 -67°; C4-O5-C6-N7 -11°; N9-N10-C11-O12 -178°; hydrogen bond O13-H···N9 2.03 Å	2.71

**NC(=O)C[P@](CF)[C@H]1CCC[C@H](C(F)(F)F)[C@@H]1S**

conformer	shape	relative energy (kcal/mol)
1	H19-N1-C2-O3 -11°; N1-C2-C4-P5 -97°; C2-C4-P5-C6 -86°; C4-P5-C6-F7 -56°; C4-P5-C8-C9 140°; P5 on C8 equatorial; C13 on C12 axial; S18 on C17 equatorial	0.00
2	H19-N1-C2-O3 -170°; N1-C2-C4-P5 118°; C2-C4-P5-C6 69°; C4-P5-C6-F7 168°; C4-P5-C8-C9 144°; P5 on C8 equatorial; C13 on C12 axial; S18 on C17 equatorial	0.71
3	H19-N1-C2-O3 -178°; N1-C2-C4-P5 -114°; C2-C4-P5-C6 -83°; C4-P5-C6-F7 -57°; C4-P5-C8-C9 158°	0.93
4	H19-N1-C2-O3 168°; N1-C2-C4-P5 81°; C2-C4-P5-C6 176°; C4-P5-C6-F7 97°; C4-P5-C8-C9 -96°; P5 on C8 equatorial; C13 on C12 axial; S18 on C17 equatorial	1.57